Computed enthalpies of isomers (gas phase, 298.15 K)

C8H10O5 (±1 kJ/mol):

isomer	enthalpy above the lowest of these (kJ/mol)
O=C(O)[C@H]1CCC(=O)[C@H](C(=O)O)C1	0
O=C(O)[C@H]1CCC(=O)[C@@H](C(=O)O)C1	2

C14H25N5O2SSi (±4 kJ/mol):

isomer	enthalpy above the lowest of these (kJ/mol)
CO[C@H](NC(C)=O)[Si@](CC#N)(CC(C)(C)C)c1nnsc1CN	0
CCn1cc([Si](C)(C)C)nc1C#CC[C@]1(S(N)(=O)=O)C[C@@H]1NN	208